One bond to hydrogen stretched or pressed: computed positions (Å) and forces (eV/Å, ±0.009); atoms in the order of the SMILES, hydrogens last

molecule	bond	relaxed length (Å)	length (Å)	force on H, away from its neighbour (eV/Å)	energy above the relaxed shape (eV)
C[Si](C)(C)/C=C\C=C=O	C7–H21	1.081	1.404	-4.861	1.057
CP(C)CC(=S)OCB(O)O	C3–H15	1.089	0.958	6.479	0.375
C[S@@](=O)[C@H]1C[C@@H]1c1ccncc1	C6–H19	1.085	0.955	6.541	0.374
N#Cc1ccc(CN(C=O)CC(F)(F)F)cc1	C4–H18	1.080	1.296	-4.225	0.556
CC(=O)/C=C\O	O6–H12	0.990	0.871	7.255	0.368
C#CC[C@@H]1C(=O)NC(=O)[C@H]1O	C10–H17	1.097	0.965	6.135	0.354
COC(=O)[C@@H]1CC[C@@H](F)C1=O	C6–H16	1.087	1.196	-2.667	0.161
C[C@@H](C=O)CCO	C1–H10	1.088	0.958	6.422	0.368

C[Si](C)(C)/C=C\C=C=O

atom x y z Fx Fy Fz
C1 -0.278 1.102 1.629 0.014 -0.014 0.027
Si2 -0.858 0.094 0.163 0.018 0.007 -0.022
C3 -0.794 -1.726 0.593 -0.024 -0.025 0.032
C4 -2.615 0.567 -0.252 -0.001 -0.001 0.021
C5 0.185 0.458 -1.340 -0.006 0.029 -0.077
C6 1.512 0.274 -1.487 -0.204 -0.108 0.379
C7 2.400 -0.267 -0.468 -1.327 -1.144 3.678
C8 3.696 -0.414 -0.681 -0.351 -0.082 0.365
O9 4.833 -0.543 -0.871 0.153 -0.012 -0.033
H10 -0.336 2.168 1.409 0.001 0.011 0.000
H11 -0.899 0.902 2.503 -0.010 0.005 0.006
H12 0.756 0.880 1.898 -0.036 0.029 0.001
H13 0.219 -2.064 0.815 -0.029 -0.012 -0.012
H14 -1.167 -2.331 -0.235 0.005 0.003 0.000
H15 -1.414 -1.935 1.467 0.003 0.002 -0.014
H16 -2.983 0.000 -1.108 -0.002 -0.006 -0.003
H17 -3.282 0.371 0.590 0.006 0.002 -0.013
H18 -2.690 1.627 -0.496 0.003 0.002 -0.001
H19 -0.320 0.872 -2.210 0.010 -0.008 0.021
H20 1.990 0.536 -2.424 0.074 -0.013 -0.003
H21 1.944 -0.663 0.799 1.703 1.339 -4.354

CP(C)CC(=S)OCB(O)O

atom x y z Fx Fy Fz
C1 -1.795 -1.594 -0.433 0.009 0.007 0.011
P2 -0.180 -1.043 -1.100 0.061 -0.023 0.053
C3 0.289 -2.527 -2.067 3.864 0.506 4.842
C4 0.908 -1.291 0.393 0.014 0.023 0.004
C5 1.141 0.052 1.008 0.014 -0.009 0.002
S6 2.581 0.814 1.071 -0.011 0.000 0.000
O7 -0.025 0.563 1.398 -0.012 0.008 0.001
C8 -0.064 1.954 1.782 -0.007 -0.003 0.002
B9 0.072 2.925 0.532 0.002 0.020 -0.019
O10 -0.011 2.533 -0.762 0.001 0.032 0.024
O11 0.201 4.247 0.825 0.005 -0.008 0.002
H12 -2.536 -1.585 -1.231 -0.011 0.000 -0.006
H13 -1.735 -2.598 -0.012 -0.001 -0.001 0.003
H14 -2.113 -0.898 0.342 -0.004 -0.004 -0.008
H15 -0.304 -2.615 -2.814 -4.021 -0.578 -5.047
H16 0.236 -3.435 -1.464 0.068 0.055 0.053
H17 1.302 -2.409 -2.450 0.042 0.009 0.093
H18 1.858 -1.720 0.087 -0.008 -0.001 -0.002
H19 0.414 -1.958 1.104 -0.004 0.002 -0.005
H20 0.706 2.153 2.525 0.010 0.002 0.010
H21 -1.038 2.073 2.255 -0.001 -0.002 -0.004
H22 -0.073 1.584 -0.920 -0.005 -0.030 -0.007
H23 0.247 4.784 0.032 -0.003 -0.005 -0.002

C[S@@](=O)[C@H]1C[C@@H]1c1ccncc1

atom x y z Fx Fy Fz
C1 -2.405 -0.936 -1.898 -0.007 -0.017 -0.034
S2 -1.598 -2.357 -1.156 0.001 0.004 0.022
O3 -0.550 -2.789 -2.114 0.009 0.005 0.005
C4 -0.746 -1.450 0.128 -0.028 -0.029 0.071
C5 0.596 -1.983 0.539 -0.044 0.033 0.080
C6 0.502 -0.707 -0.247 -1.657 0.559 6.075
C7 0.787 0.611 0.384 -0.036 0.034 0.059
C8 1.927 0.816 1.152 0.002 -0.007 0.015
C9 2.159 2.072 1.702 -0.006 0.030 -0.008
N10 1.344 3.117 1.539 0.007 -0.011 0.009
C11 0.251 2.914 0.798 0.016 0.006 0.003
C12 -0.067 1.698 0.208 0.022 -0.044 -0.004
H13 -3.067 -0.473 -1.169 -0.012 0.005 0.015
H14 -2.979 -1.300 -2.748 0.014 0.014 0.022
H15 -1.635 -0.243 -2.231 0.000 0.006 -0.006
H16 -1.398 -1.040 0.889 0.006 -0.010 0.001
H17 0.958 -2.849 0.004 0.016 -0.009 -0.020
H18 0.844 -1.923 1.589 -0.012 -0.004 -0.020
H19 0.749 -0.794 -1.165 1.724 -0.577 -6.283
H20 2.627 0.010 1.324 -0.001 -0.003 0.001
H21 3.042 2.248 2.303 -0.008 -0.001 -0.001
H22 -0.404 3.766 0.674 -0.005 0.012 -0.002
H23 -0.973 1.598 -0.377 -0.001 0.004 0.003

N#Cc1ccc(CN(C=O)CC(F)(F)F)cc1

atom x y z Fx Fy Fz
N1 -4.188 -2.521 3.086 0.005 0.000 0.000
C2 -3.262 -2.187 2.476 -0.011 -0.004 0.016
C3 -2.117 -1.770 1.720 -0.195 -0.094 -0.051
C4 -2.085 -1.970 0.341 -2.969 -1.666 -1.749
C5 -0.976 -1.554 -0.385 -0.136 -0.098 -0.193
C6 0.101 -0.945 0.250 0.003 0.011 0.058
C7 1.296 -0.470 -0.535 0.025 -0.016 0.006
N8 1.441 0.979 -0.470 -0.018 0.020 0.001
C9 2.418 1.525 0.312 -0.026 -0.005 -0.025
O10 3.226 0.890 0.952 0.017 -0.015 0.018
C11 0.449 1.820 -1.082 0.028 -0.001 -0.004
C12 0.693 2.045 -2.561 -0.001 -0.004 0.018
F13 -0.245 2.853 -3.061 0.014 -0.010 0.000
F14 1.881 2.607 -2.782 -0.011 0.003 -0.004
F15 0.655 0.902 -3.256 -0.002 0.004 -0.003
C16 0.062 -0.751 1.633 -0.038 -0.016 0.019
C17 -1.039 -1.159 2.369 0.069 0.024 -0.073
H18 -3.091 -2.535 -0.249 3.273 1.840 1.937
H19 -0.949 -1.708 -1.457 0.010 0.012 0.031
H20 2.215 -0.880 -0.119 -0.021 0.005 -0.005
H21 1.216 -0.780 -1.575 -0.009 -0.001 -0.008
H22 2.396 2.624 0.302 0.002 0.012 0.003
H23 -0.545 1.388 -0.967 -0.010 -0.005 -0.004
H24 0.450 2.801 -0.610 0.000 0.006 -0.001
H25 0.902 -0.283 2.128 0.014 0.006 0.009
H26 -1.072 -1.015 3.439 -0.011 -0.008 0.005

CC(=O)/C=C\O

atom x y z Fx Fy Fz
C1 1.163 -0.541 1.396 0.040 0.015 0.031
C2 -0.001 -0.355 0.466 -0.269 -0.312 0.222
O3 -1.057 -0.972 0.651 0.300 0.153 -0.021
C4 0.151 0.563 -0.645 -0.136 0.095 -0.201
C5 -0.871 0.760 -1.513 0.407 0.267 -0.106
O6 -2.047 0.165 -1.433 -0.344 4.178 -5.695
H7 0.910 -1.265 2.165 -0.003 0.021 -0.029
H8 1.423 0.413 1.855 0.011 -0.002 0.005
H9 2.034 -0.881 0.837 0.010 -0.001 0.000
H10 1.078 1.093 -0.790 -0.001 0.014 -0.020
H11 -0.786 1.438 -2.353 -0.010 -0.029 0.032
H12 -2.001 -0.348 -0.731 -0.005 -4.401 5.782

C#CC[C@@H]1C(=O)NC(=O)[C@H]1O

atom x y z Fx Fy Fz
C1 -1.135 -2.552 -1.098 0.002 0.006 0.003
C2 -0.107 -1.934 -0.983 0.007 0.015 -0.008
C3 1.110 -1.141 -0.815 -0.031 0.013 -0.006
C4 0.865 0.107 0.029 0.081 0.036 0.089
C5 0.452 -0.238 1.454 0.034 -0.016 -0.019
O6 0.900 -1.104 2.155 -0.002 0.005 0.007
N7 -0.535 0.666 1.829 -0.019 0.006 0.015
C8 -0.896 1.537 0.824 0.079 0.058 0.093
O9 -1.607 2.504 0.925 -0.001 -0.023 -0.007
C10 -0.226 1.051 -0.454 3.962 2.876 3.101
O11 0.293 2.114 -1.208 0.082 0.154 -0.071
H12 -2.026 -3.118 -1.202 -0.015 -0.005 -0.003
H13 1.494 -0.845 -1.791 0.006 -0.003 0.004
H14 1.870 -1.750 -0.327 0.013 -0.001 0.005
H15 1.792 0.680 0.102 0.006 -0.010 0.007
H16 -0.901 0.713 2.766 -0.005 0.003 0.005
H17 -0.892 0.558 -0.948 -4.204 -3.106 -3.214
H18 -0.363 2.820 -1.196 0.009 -0.007 -0.001

COC(=O)[C@@H]1CC[C@@H](F)C1=O

atom x y z Fx Fy Fz
C1 2.541 -2.290 -0.881 -0.011 0.004 0.013
O2 2.053 -1.040 -0.376 -0.006 0.014 0.002
C3 0.748 -1.028 -0.097 0.004 0.008 0.003
O4 0.023 -1.985 -0.201 -0.009 0.004 0.004
C5 0.282 0.342 0.322 0.031 -0.003 0.058
C6 -0.833 0.337 1.373 0.871 0.153 2.255
C7 -1.711 1.544 1.019 0.047 0.035 0.088
C8 -1.763 1.471 -0.492 -0.015 -0.012 -0.043
F9 -2.139 2.638 -1.103 0.010 -0.016 0.020
C10 -0.343 1.066 -0.884 -0.007 0.003 0.005
O11 0.195 1.306 -1.927 -0.002 -0.004 0.000
H12 3.600 -2.139 -1.049 0.015 -0.002 -0.006
H13 2.371 -3.080 -0.155 0.004 -0.011 0.004
H14 2.034 -2.539 -1.808 -0.003 -0.004 -0.011
H15 1.143 0.935 0.630 -0.002 0.000 -0.008
H16 -0.405 0.393 2.488 -0.969 -0.152 -2.480
H17 -1.405 -0.585 1.273 0.043 -0.008 0.097
H18 -2.693 1.510 1.481 -0.001 -0.008 0.002
H19 -1.223 2.479 1.305 -0.010 -0.013 -0.005
H20 -2.439 0.675 -0.820 0.009 0.012 0.000

C[C@@H](C=O)CCO

atom x y z Fx Fy Fz
C1 -0.220 -1.675 1.153 5.836 1.777 0.537
C2 -0.064 -0.248 0.620 0.120 0.020 -0.009
C3 1.337 0.200 0.952 0.011 0.032 -0.032
O4 2.193 0.484 0.146 -0.011 -0.005 0.004
C5 -0.380 -0.150 -0.867 -0.013 0.019 0.030
C6 -0.769 1.250 -1.313 0.005 -0.006 -0.037
O7 0.154 2.247 -0.913 -0.032 -0.001 0.008
H8 0.068 -1.746 2.203 0.100 0.027 -0.020
H9 0.402 -2.364 0.582 0.103 0.029 0.014
H10 -1.131 -1.960 1.077 -6.121 -1.869 -0.530
H11 -0.731 0.408 1.189 -0.024 0.001 0.014
H12 1.572 0.216 2.031 -0.001 -0.006 0.014
H13 0.485 -0.496 -1.436 0.008 -0.005 -0.002
H14 -1.208 -0.821 -1.104 -0.007 -0.009 -0.013
H15 -1.720 1.531 -0.859 0.002 0.003 -0.002
H16 -0.905 1.260 -2.399 0.002 0.004 0.029
H17 1.041 1.903 -1.051 0.019 -0.011 -0.003